Relaxed molecules, computed positions (Å). Atoms in the order of the SMILES, hydrogens last

CO[C@H](O)/C=C\CCl

Double bond: C5=C6

Angles: C1–O2–C3 113°, O2–C3–O4 112°, O2–C3–C5 106°, O4–C3–C5 113°, C3–C5–C6 126°, C5–C6–C7 126°, C6–C7–Cl8 110°

C3 [C@H]: H12, O4, C5 anticlockwise seen from O2
C5=C6 Z: C3 and C7 on the same side

atom x y z
C1 -1.527 1.903 -1.560
O2 -0.882 1.638 -0.328
C3 -0.133 0.458 -0.356
O4 -0.932 -0.679 -0.570
C5 0.615 0.419 0.948
C6 1.257 -0.639 1.452
C7 1.384 -1.969 0.796
Cl8 0.354 -3.174 1.648
H9 -2.033 2.858 -1.450
H10 -2.253 1.128 -1.802
H11 -0.796 1.972 -2.370
H12 0.545 0.478 -1.217
H13 -1.381 -0.886 0.256
H14 0.604 1.348 1.501
H15 1.726 -0.544 2.423
H16 1.052 -1.963 -0.235
H17 2.399 -2.348 0.866

C=CCCC(=O)O[C@H](C=C)[N+](=O)[O-]

Double bonds: C1=C2, C5=O6, C9=C10, N11=O12

Angles: C1–C2–C3 124°, C2–C3–C4 113°, C3–C4–C5 113°, C4–C5–O6 127°, C4–C5–O7 110°, O6–C5–O7 122°, C5–O7–C8 115°, O7–C8–C9 111°, O7–C8–N11 109°, C9–C8–N11 108°, C8–C9–C10 124°, C8–N11–O12 115°, C8–N11–O13 119°, O12–N11–O13 127°

C8 [C@H]: H21, C9, N11 anticlockwise seen from O7

atom x y z
C1 1.953 1.367 3.535
C2 1.838 1.199 2.219
C3 2.221 -0.058 1.500
C4 1.027 -0.743 0.844
C5 0.446 0.058 -0.281
O6 0.936 1.010 -0.818
O7 -0.763 -0.460 -0.664
C8 -1.322 0.127 -1.788
C9 -2.744 -0.295 -1.964
C10 -3.385 -1.087 -1.111
N11 -0.542 -0.316 -3.033
O12 -0.850 0.266 -4.058
O13 0.288 -1.193 -2.919
H14 2.354 0.587 4.168
H15 1.657 2.290 4.012
H16 1.441 2.002 1.609
H17 2.680 -0.753 2.203
H18 2.957 0.169 0.728
H19 1.312 -1.704 0.412
H20 0.236 -0.947 1.566
H21 -1.197 1.207 -1.792
H22 -3.221 0.100 -2.849
H23 -4.417 -1.351 -1.284
H24 -2.898 -1.479 -0.231